Reaction enthalpies from bond strengths, calculated (gas phase, 298.15 K, bond dissociation enthalpies in kcal/mol, ±0.6 kcal/mol)

CC(C)(C)Cc1cccc(CC(=O)O)c1 + N → CC(C)(C)N + Cc1cccc(CC(=O)O)c1: ΔH 7.1 kcal/mol
  broken: C-C in CC(C)(C)Cc1cccc(CC(=O)O)c1 75.4, N-H in N 107.2
  formed: C-N in CC(C)(C)N 85.8, C-H in Cc1cccc(CC(=O)O)c1 89.7